Relaxed molecules: computed positions (Å); atoms in no particular order

H1: at (-2.467, -0.677, 0.083)
C2: at (-1.276, 0.134, 1.699)
N3: at (-0.689, -0.909, -1.950)
H4: at (-1.044, -0.082, -2.415)
H5: at (-1.849, 0.945, -0.212)
Cl6: at (3.385, 0.822, -1.181)
H7: at (-1.280, -0.843, 2.194)
H8: at (0.571, 1.196, -1.167)
H9: at (0.292, 1.180, 2.873)
H10: at (1.859, -0.798, -1.928)
C11: at (-0.410, -0.601, -0.549)
H12: at (-2.050, 0.723, 2.193)
H13: at (2.369, -1.074, -0.246)
C14: at (-1.598, -0.029, 0.219)
C15: at (2.031, -0.331, -0.965)
H16: at (-0.111, -1.538, -0.068)
C17: at (0.059, 0.788, 1.890)
H18: at (1.897, 1.419, 1.108)
C19: at (0.958, 0.915, 0.912)
C20: at (0.772, 0.368, -0.477)
H21: at (-1.418, -1.607, -2.014)

Bonds of each atom but hydrogen, with their lengths:
C2: H7 1.095, H12 1.091, C14 1.523, C17 1.499
N3: H4 1.013, C11 1.461, H21 1.011
Cl6: C15 1.791
C11: N3 1.461, C14 1.526, H16 1.095, C20 1.530
C14: H1 1.093, C2 1.523, H5 1.094, C11 1.526
C15: Cl6 1.791, H10 1.084, H13 1.088, C20 1.520
C17: C2 1.499, H9 1.084, C19 1.334
C19: C17 1.334, H18 1.084, C20 1.504
C20: H8 1.096, C11 1.530, C15 1.520, C19 1.504

Double bond: C17=C19

SMILES: N[C@@H]1CCC=C[C@H]1CCl

Atoms in the order of the SMILES: N3, C11, C14, C2, C17, C19, C20, C15, Cl6

---

H1: at (0.505, 2.083, 0.936)
H2: at (0.555, 2.389, -1.395)
C3: at (0.671, -0.002, 1.073)
H4: at (0.176, 0.583, 3.070)
C5: at (-0.309, -1.201, -1.922)
H6: at (1.580, 0.969, -1.200)
H7: at (-0.973, -0.516, 2.316)
H8: at (-0.519, -1.740, -2.841)
O9: at (1.549, -0.684, 0.588)
C10: at (0.564, 1.345, -1.084)
C11: at (0.088, -0.294, 2.428)
H12: at (0.597, -1.140, 2.878)
H13: at (0.716, -1.402, -1.619)
H14: at (-0.957, 1.244, 0.463)
H15: at (-2.520, -1.545, -1.163)
C16: at (0.129, 1.225, 0.368)
S17: at (-1.354, -1.859, -0.589)
S18: at (-0.501, 0.547, -2.306)

Bonds of each atom but hydrogen, with their lengths:
C3: O9 1.213, C11 1.504, C16 1.515
C5: H8 1.086, H13 1.088, S17 1.817, S18 1.800
O9: C3 1.213
C10: H2 1.089, H6 1.090, C16 1.521, S18 1.807
C11: C3 1.504, H4 1.090, H7 1.090, H12 1.085
C16: H1 1.096, C3 1.515, C10 1.521, H14 1.090
S17: C5 1.817, H15 1.337
S18: C5 1.800, C10 1.807

Double bond: C3=O9

SMILES: CC(=O)CCSCS

Atoms in the order of the SMILES: C11, C3, O9, C16, C10, S18, C5, S17